A distorted molecule: computed positions (Å), relaxed positions (Å), forces (eV/Å, ±0.009) and work on the way back, half of force times distance (eV); atoms in the order of the SMILES, hydrogens last

**C=C[C@H]1COO1**

{"atoms": ["C", "C", "C", "C", "O", "O", "H", "H", "H", "H", "H", "H"],
 "positions": [[-1.13, 1.14, -1.01], [-0.93, 0.63, 0.0], [0.29, -0.46, -0.19], [1.11, -0.52, 1.0], [1.19, -1.79, 0.95], [-0.22, -1.78, 0.41], [-1.94, 2.05, -0.89], [-0.94, 1.34, -1.99], [-1.22, 0.6, 0.88], [0.6, -0.56, -1.21], [1.14, 0.04, 1.94], [2.49, -0.24, 0.54]],
 "relaxed_positions": [[-1.3, 1.28, -1.04], [-0.88, 0.52, -0.03], [0.22, -0.47, -0.18], [1.32, -0.53, 0.86], [1.12, -1.96, 0.97], [-0.18, -1.81, 0.25], [-2.09, 2.0, -0.9], [-0.87, 1.19, -2.02], [-1.32, 0.6, 0.96], [0.59, -0.5, -1.2], [1.07, -0.02, 1.79], [2.33, -0.29, 0.54]],
 "forces": [[-8.34, 12.42, -10.02], [9.99, -10.78, 2.8], [-5.83, 1.93, 2.8], [8.5, 5.73, -2.19], [-0.44, -6.65, 1.74], [0.0, -0.23, -1.42], [1.05, -1.65, -0.21], [1.89, -1.11, -2.52], [-3.32, 0.5, 8.11], [0.68, -0.13, -0.21], [-1.19, -0.16, -0.25], [-2.98, 0.14, 1.37]],
 "work": [[1.73], [0.8], [0.21], [1.02], [0.6], [0.12], [-0.04], [0.19], [0.49], [-0.01], [0.07], [0.23]]}

Sum of the work: 5.40 eV. Energy above the relaxed shape: 6.16 eV